## Bonds broken and formed (calculated, gas phase, 298.15 K, bond dissociation enthalpies in kcal/mol, machine-learned potential, ±0.5 kcal/mol)

NC(CCl)CBr + chloromethane, CCl -> CC(N)CBr + dichloromethane, ClCCl: ΔH 3.4 kcal/mol
  broken: C-C in NC(CCl)CBr 76.6, C-Cl in chloromethane, CCl 83.6
  formed: C-C in CC(N)CBr 78.0, C-Cl in dichloromethane, ClCCl 78.8

CC(=O)NCC=NCC(=O)O + hydrogen chloride, Cl -> O=C(O)CCl + CC(=O)NCC=N: ΔH 5.8 kcal/mol
  broken: C-N in CC(=O)NCC=NCC(=O)O 71.5, Cl-H in hydrogen chloride, Cl 103.0
  formed: C-Cl in O=C(O)CCl 75.9, N-H in CC(=O)NCC=N 92.8